Vibrations, computed (isolated molecules, harmonic)

C#C[C@H]1C[C@H](CCCO)O[C@H](C=O)N1, C10H15NO3:

Vibrational wavenumbers, cm⁻¹: 52, 59, 79, 94, 108, 127, 176, 192, 220, 251, 280, 296, 346, 393, 408, 448, 470, 528, 586, 601, 626, 632, 651, 665, 724, 777, 811, 830, 849, 873, 907, 928, 983, 1004, 1020, 1062, 1072, 1097, 1113, 1120, 1142, 1156, 1188, 1212, 1244, 1262, 1284, 1311, 1338, 1352, 1358, 1377, 1387, 1394, 1407, 1408, 1420, 1429, 1448, 1474, 1479, 1481, 1486, 1510, 1792, 2159, 2901, 2974, 2994, 3001, 3029, 3036, 3062, 3072, 3082, 3084, 3094, 3125, 3458, 3539, 3753
Zero-point energy: 6.643 eV
Entropy at 298.15 K (vibrations below 60 cm^-1 counted as 60): 493.0 J/(mol K)
Rotational constants (GHz): 0.892, 0.551, 0.402

C#C[C@H]1C[C@@H](CCCO)O[C@@H](C=O)N1, C10H15NO3:

Vibrational wavenumbers, cm⁻¹: 32, 69, 83, 90, 113, 124, 155, 176, 214, 237, 274, 305, 360, 394, 415, 453, 460, 482, 532, 563, 608, 630, 651, 669, 674, 761, 796, 852, 896, 900, 920, 939, 997, 1018, 1054, 1077, 1080, 1109, 1119, 1124, 1147, 1169, 1191, 1209, 1240, 1259, 1291, 1300, 1332, 1342, 1361, 1371, 1390, 1397, 1402, 1410, 1421, 1424, 1468, 1470, 1476, 1478, 1488, 1514, 1792, 2182, 2867, 2935, 2972, 2976, 2995, 3026, 3032, 3058, 3072, 3080, 3096, 3116, 3462, 3541, 3732
Zero-point energy: 6.627 eV
Entropy at 298.15 K (vibrations below 60 cm^-1 counted as 60): 496.1 J/(mol K)
Rotational constants (GHz): 0.952, 0.458, 0.320

CN(C)[C@]1(CN)O[C@H](O)C[C@H]2CCCC[C@H]21, C12H24N2O2:

Vibrational wavenumbers, cm⁻¹: 98, 111, 120, 136, 156, 176, 197, 228, 230, 247, 282, 294, 308, 314, 358, 363, 367, 382, 421, 444, 464, 475, 495, 533, 594, 606, 628, 697, 733, 776, 806, 823, 849, 866, 874, 894, 917, 938, 950, 988, 1007, 1015, 1038, 1065, 1068, 1074, 1077, 1088, 1106, 1121, 1124, 1134, 1164, 1168, 1171, 1192, 1209, 1234, 1249, 1278, 1288, 1299, 1302, 1314, 1321, 1347, 1352, 1360, 1370, 1374, 1390, 1393, 1394, 1409, 1423, 1425, 1438, 1465, 1478, 1487, 1491, 1495, 1503, 1504, 1509, 1513, 1519, 1532, 1540, 1661, 2994, 3010, 3011, 3026, 3033, 3035, 3038, 3044, 3048, 3054, 3064, 3072, 3080, 3083, 3087, 3093, 3095, 3103, 3117, 3130, 3144, 3502, 3564, 3586
Zero-point energy: 9.957 eV
Entropy at 298.15 K (vibrations below 60 cm^-1 counted as 60): 499.5 J/(mol K)
Rotational constants (GHz): 0.754, 0.494, 0.393

CN(C)[C@]1(CN)O[C@H](O)C[C@@H]2CCCC[C@H]21, C12H24N2O2:

Vibrational wavenumbers, cm⁻¹: 71, 94, 121, 135, 154, 171, 186, 203, 221, 226, 247, 256, 289, 305, 327, 341, 366, 375, 394, 408, 432, 453, 467, 483, 537, 540, 570, 609, 683, 749, 805, 841, 862, 870, 888, 924, 930, 962, 972, 1003, 1008, 1018, 1062, 1071, 1078, 1086, 1093, 1106, 1115, 1118, 1124, 1141, 1168, 1173, 1184, 1196, 1217, 1229, 1242, 1268, 1287, 1291, 1295, 1311, 1315, 1323, 1334, 1361, 1363, 1376, 1385, 1391, 1402, 1404, 1409, 1436, 1441, 1472, 1473, 1485, 1491, 1492, 1496, 1498, 1506, 1512, 1518, 1531, 1546, 1632, 2974, 2997, 3000, 3001, 3010, 3011, 3011, 3021, 3028, 3040, 3050, 3062, 3073, 3076, 3084, 3094, 3095, 3097, 3098, 3133, 3137, 3505, 3599, 3830
Zero-point energy: 9.917 eV
Entropy at 298.15 K (vibrations below 60 cm^-1 counted as 60): 514.9 J/(mol K)
Rotational constants (GHz): 0.647, 0.496, 0.366